Electron affinities of radicals (calculated, isolated molecules, 298.15 K, machine-learned potential, ±0.5 kcal/mol)

| radical | anion | electron affinity (kcal/mol) |
| --- | --- | --- |
| C=CC[N]C(=O)COc1ccccc1 | C=CC[N-]C(=O)COc1ccccc1 | 71.9 |
| C=CCNC(=O)[CH]Oc1ccccc1 | C=CCNC(=O)[CH-]Oc1ccccc1 | 36.4 |
| C=CC[N]C(=O)CP(C)(C)=O | C=CC[N-]C(=O)CP(C)(C)=O | 76.9 |
| C=CCNC(=O)[CH]P(C)(C)=O | C=CCNC(=O)[CH-]P(C)(C)=O | 57.7 |
| C=CC[N]C(=O)CSC | C=CC[N-]C(=O)CSC | 68.3 |
| C=CCNC(=O)[CH]SC | C=CCNC(=O)[CH-]SC | 42.1 |